Computed conformers (isolated molecules, atoms numbered as in the SMILES, hydrogens last, ±0.4 kJ/mol)

O=[N+]([O-])CCCN[N+](=O)[O-]:

| conformer | shape | energy above the lowest (kJ/mol) |
| --- | --- | --- |
| 1 | O1-N2-C4-C5 -87°; N2-C4-C5-C6 -55°; C4-C5-C6-N7 -49°; C5-C6-N7-N8 -59°; C6-N7-N8-O9 156° | 0.00 |
| 2 | O1-N2-C4-C5 -100°; N2-C4-C5-C6 60°; C4-C5-C6-N7 58°; C5-C6-N7-N8 90°; C6-N7-N8-O9 160° | 3.44 |
| 3 | O1-N2-C4-C5 39°; N2-C4-C5-C6 62°; C4-C5-C6-N7 178°; C5-C6-N7-N8 -64°; C6-N7-N8-O9 157° | 7.00 |
| 4 | O1-N2-C4-C5 73°; N2-C4-C5-C6 61°; C4-C5-C6-N7 179°; C5-C6-N7-N8 -87°; C6-N7-N8-O9 23° | 8.05 |
| 5 | O1-N2-C4-C5 88°; N2-C4-C5-C6 63°; C4-C5-C6-N7 -80°; C5-C6-N7-N8 -64°; C6-N7-N8-O9 161°; hydrogen bond N7-H···O3 2.21 Å | 8.13 |

17
O=[N+]([O-])CCCN[N+](=O)[O-] conformer 1, 0.00 kJ/mol
O 1.663 0.205 -2.638
N 1.259 -0.410 -1.667
O 1.969 -1.008 -0.865
C -0.206 -0.381 -1.387
C -0.536 0.841 -0.541
C 0.271 0.942 0.753
N 0.301 -0.269 1.555
N -0.909 -0.762 1.986
O -0.944 -1.952 2.250
O -1.826 0.035 2.102
H -0.704 -0.341 -2.349
H -0.433 -1.311 -0.875
H -0.367 1.745 -1.127
H -1.598 0.793 -0.309
H -0.121 1.751 1.363
H 1.317 1.159 0.543
H 0.863 -1.035 1.207

17
O=[N+]([O-])CCCN[N+](=O)[O-] conformer 2, 3.44 kJ/mol
O 1.752 -0.923 -1.743
N 0.814 -1.637 -1.415
O 0.885 -2.837 -1.200
C -0.508 -0.980 -1.189
C -0.715 -0.795 0.304
C 0.358 0.070 0.949
N 0.432 1.393 0.345
N -0.358 2.378 0.892
O -0.026 3.526 0.659
O -1.338 2.015 1.522
H -1.255 -1.641 -1.615
H -0.469 -0.032 -1.715
H -0.729 -1.769 0.792
H -1.689 -0.331 0.454
H 1.343 -0.375 0.811
H 0.168 0.156 2.018
H 1.336 1.783 0.129

17
O=[N+]([O-])CCCN[N+](=O)[O-] conformer 3, 7.00 kJ/mol
O 2.185 -1.484 0.996
N 1.235 -2.137 0.591
O 1.311 -3.210 0.018
C -0.139 -1.585 0.836
C -0.176 -0.084 0.655
C 0.174 0.324 -0.771
N 0.113 1.756 -1.004
N -1.125 2.353 -0.867
O -1.121 3.548 -0.628
O -2.105 1.649 -1.040
H -0.791 -2.115 0.149
H -0.380 -1.870 1.857
H 0.510 0.385 1.358
H -1.188 0.246 0.889
H 1.197 0.038 -1.014
H -0.490 -0.157 -1.486
H 0.791 2.341 -0.538

17
O=[N+]([O-])CCCN[N+](=O)[O-] conformer 4, 8.05 kJ/mol
O -0.659 1.505 -2.721
N -1.358 0.899 -1.923
O -2.348 1.350 -1.366
C -0.927 -0.485 -1.559
C 0.295 -0.410 -0.663
C 0.010 0.345 0.627
N 1.182 0.394 1.489
N 1.365 -0.664 2.354
O 0.828 -1.719 2.062
O 2.084 -0.453 3.314
H -1.777 -0.944 -1.065
H -0.700 -0.987 -2.494
H 1.113 0.069 -1.198
H 0.595 -1.428 -0.423
H -0.240 1.384 0.414
H -0.833 -0.103 1.156
H 1.369 1.246 1.996

O=[N+]([O-])CCCS:

| conformer | shape | energy above the lowest (kJ/mol) |
| --- | --- | --- |
| 1 | O1-N2-C4-C5 -79°; N2-C4-C5-C6 -58°; C4-C5-C6-S7 -61°; C5-C6-S7-H14 81° | 0.00 |
| 2 | O1-N2-C4-C5 73°; N2-C4-C5-C6 64°; C4-C5-C6-S7 63°; C5-C6-S7-H14 71° | 3.54 |
| 3 | O1-N2-C4-C5 57°; N2-C4-C5-C6 61°; C4-C5-C6-S7 176°; C5-C6-S7-H14 65° | 5.01 |
| 4 | O1-N2-C4-C5 -86°; N2-C4-C5-C6 -179°; C4-C5-C6-S7 -61°; C5-C6-S7-H14 -64° | 6.08 |
| 5 | O1-N2-C4-C5 91°; N2-C4-C5-C6 179°; C4-C5-C6-S7 178°; C5-C6-S7-H14 64° | 8.60 |

14
O=[N+]([O-])CCCS conformer 1, 0.00 kJ/mol
O 2.378 -0.071 -1.002
N 1.321 0.537 -0.946
O 0.663 0.898 -1.914
C 0.757 0.808 0.409
C 0.085 -0.450 0.930
C -1.030 -0.975 0.035
S -2.407 0.181 -0.208
H 0.052 1.624 0.290
H 1.595 1.097 1.035
H -0.319 -0.210 1.914
H 0.840 -1.228 1.058
H -1.471 -1.858 0.491
H -0.650 -1.273 -0.941
H -1.815 0.921 -1.152

14
O=[N+]([O-])CCCS conformer 2, 3.54 kJ/mol
O -0.544 1.608 -2.105
N -0.061 1.632 -0.983
O 0.996 2.166 -0.682
C -0.802 0.904 0.090
C -0.620 -0.590 -0.110
C 0.822 -1.054 0.051
S 1.502 -0.800 1.714
H -0.386 1.241 1.034
H -1.842 1.194 -0.015
H -0.982 -0.858 -1.104
H -1.253 -1.098 0.618
H 1.486 -0.497 -0.611
H 0.913 -2.104 -0.213
H 0.770 -1.744 2.315

14
O=[N+]([O-])CCCS conformer 3, 5.01 kJ/mol
O 0.244 2.182 -0.945
N -0.787 1.580 -0.686
O -1.770 2.063 -0.148
C -0.834 0.130 -1.055
C 0.306 -0.618 -0.389
C 0.233 -0.547 1.128
S 1.521 -1.521 1.947
H -0.750 0.102 -2.138
H -1.811 -0.223 -0.740
H 1.254 -0.209 -0.737
H 0.260 -1.658 -0.711
H -0.707 -0.967 1.487
H 0.284 0.483 1.478
H 2.556 -0.797 1.510

14
O=[N+]([O-])CCCS conformer 4, 6.08 kJ/mol
O -0.824 0.652 2.645
N -0.607 -0.410 2.082
O -1.104 -1.485 2.384
C 0.298 -0.381 0.898
C -0.530 -0.055 -0.333
C 0.311 -0.037 -1.601
S 1.644 1.193 -1.609
H 0.747 -1.368 0.832
H 1.044 0.381 1.092
H -1.011 0.914 -0.192
H -1.315 -0.805 -0.441
H -0.325 0.122 -2.469
H 0.817 -0.993 -1.741
H 0.855 2.271 -1.547

O=[N+]([O-])CCCc1cccs1:

| conformer | shape | energy above the lowest (kJ/mol) |
| --- | --- | --- |
| 1 | O1-N2-C4-C5 -117°; N2-C4-C5-C6 63°; C4-C5-C6-C7 62°; C5-C6-C7-C8 -100° | 0.00 |
| 2 | O1-N2-C4-C5 67°; N2-C4-C5-C6 65°; C4-C5-C6-C7 67°; C5-C6-C7-C8 79° | 4.82 |
| 3 | O1-N2-C4-C5 -54°; N2-C4-C5-C6 -60°; C4-C5-C6-C7 -180°; C5-C6-C7-C8 -97° | 5.40 |
| 4 | O1-N2-C4-C5 -101°; N2-C4-C5-C6 179°; C4-C5-C6-C7 61°; C5-C6-C7-C8 67° | 7.07 |
| 5 | O1-N2-C4-C5 -88°; N2-C4-C5-C6 -179°; C4-C5-C6-C7 180°; C5-C6-C7-C8 -107° | 8.75 |

O=[N+]([O-])NCCCO:

| conformer | shape | energy above the lowest (kJ/mol) |
| --- | --- | --- |
| 1 | O1-N2-N4-C5 -23°; N2-N4-C5-C6 -174°; N4-C5-C6-C7 71°; C5-C6-C7-O8 -66°; C6-C7-O8-H16 180°; hydrogen bond N4-H···O8 2.04 Å | 0.00 |
| 2 | O1-N2-N4-C5 152°; N2-N4-C5-C6 -66°; N4-C5-C6-C7 -69°; C5-C6-C7-O8 59°; C6-C7-O8-H16 74°; hydrogen bond N4-H···O8 2.19 Å | 1.12 |
| 3 | O1-N2-N4-C5 -27°; N2-N4-C5-C6 -60°; N4-C5-C6-C7 -44°; C5-C6-C7-O8 -48°; C6-C7-O8-H16 -174° | 1.75 |
| 4 | O1-N2-N4-C5 -24°; N2-N4-C5-C6 -80°; N4-C5-C6-C7 66°; C5-C6-C7-O8 60°; C6-C7-O8-H16 -83°; hydrogen bond O8-H···O1 2.07 Å | 2.08 |
| 5 | O1-N2-N4-C5 -160°; N2-N4-C5-C6 -106°; N4-C5-C6-C7 64°; C5-C6-C7-O8 62°; C6-C7-O8-H16 -84°; hydrogen bond O8-H···O3 2.09 Å | 2.86 |

16
O=[N+]([O-])NCCCO conformer 1, 0.00 kJ/mol
O 2.931 1.034 -0.627
N 2.332 0.046 -1.022
O 2.828 -0.940 -1.545
N 0.965 0.054 -0.914
C 0.405 0.952 0.088
C -1.095 0.723 0.187
C -1.484 -0.594 0.824
O -1.061 -1.652 -0.036
H 0.618 -0.896 -0.909
H 0.612 1.973 -0.220
H 0.883 0.797 1.060
H -1.545 0.792 -0.804
H -1.517 1.526 0.793
H -2.567 -0.632 0.961
H -1.008 -0.690 1.804
H -1.297 -2.492 0.360

16
O=[N+]([O-])NCCCO conformer 2, 1.12 kJ/mol
O 1.242 -0.528 2.635
N 1.565 -0.320 1.476
O 2.409 0.474 1.096
N 0.936 -1.097 0.522
C 0.804 -0.475 -0.792
C -0.125 0.734 -0.814
C -1.585 0.375 -0.595
O -1.817 -0.285 0.649
H 0.055 -1.390 0.928
H 0.422 -1.261 -1.444
H 1.799 -0.210 -1.132
H 0.204 1.461 -0.067
H -0.036 1.226 -1.785
H -2.211 1.265 -0.676
H -1.913 -0.331 -1.357
H -1.749 0.361 1.356

16
O=[N+]([O-])NCCCO conformer 3, 1.75 kJ/mol
O 1.870 1.252 -1.312
N 1.975 0.170 -0.760
O 2.929 -0.219 -0.105
N 0.945 -0.726 -0.926
C -0.376 -0.173 -1.186
C -0.911 0.741 -0.085
C -0.672 0.178 1.300
O -1.091 -1.185 1.297
H 1.001 -1.411 -0.185
H -1.015 -1.045 -1.292
H -0.347 0.349 -2.137
H -0.443 1.722 -0.149
H -1.981 0.872 -0.251
H 0.389 0.244 1.559
H -1.232 0.756 2.038
H -1.040 -1.523 2.193

16
O=[N+]([O-])NCCCO conformer 4, 2.08 kJ/mol
O -1.220 1.086 -1.410
N -1.764 0.117 -0.896
O -2.524 -0.654 -1.455
N -1.561 -0.097 0.441
C -0.374 0.451 1.081
C 0.896 -0.364 0.870
C 1.377 -0.408 -0.573
O 1.672 0.877 -1.079
H -1.847 -1.040 0.656
H -0.614 0.507 2.141
H -0.253 1.468 0.720
H 1.680 0.081 1.484
H 0.741 -1.385 1.229
H 0.648 -0.920 -1.211
H 2.300 -0.984 -0.622
H 0.844 1.265 -1.376

O=[N+]([O-])c1ccc(CCCC2CC2)cc1:

| conformer | shape | energy above the lowest (kJ/mol) |
| --- | --- | --- |
| 1 | O1-N2-C4-C5 0°; C6-C7-C8-C9 -73°; C7-C8-C9-C10 -63°; C8-C9-C10-C11 180°; C9-C10-C11-C12 -83° | 0.00 |
| 2 | O1-N2-C4-C5 180°; C6-C7-C8-C9 -89°; C7-C8-C9-C10 -179°; C8-C9-C10-C11 180°; C9-C10-C11-C12 154° | 0.62 |
| 3 | O1-N2-C4-C5 -179°; C6-C7-C8-C9 -72°; C7-C8-C9-C10 -64°; C8-C9-C10-C11 -178°; C9-C10-C11-C12 82° | 0.85 |
| 4 | O1-N2-C4-C5 1°; C6-C7-C8-C9 -72°; C7-C8-C9-C10 -62°; C8-C9-C10-C11 -63°; C9-C10-C11-C12 -147° | 1.50 |
| 5 | O1-N2-C4-C5 0°; C6-C7-C8-C9 90°; C7-C8-C9-C10 -177°; C8-C9-C10-C11 -64°; C9-C10-C11-C12 -79° | 1.74 |

OB(O)CCCC1CCC1:

| conformer | shape | energy above the lowest (kJ/mol) |
| --- | --- | --- |
| 1 | H11-O1-B2-O3 179°; O1-B2-O3-H12 1°; O1-B2-C4-C5 155°; B2-C4-C5-C6 -68°; C4-C5-C6-C7 176° | 0.00 |
| 2 | H11-O1-B2-O3 179°; O1-B2-O3-H12 -180°; O1-B2-C4-C5 156°; B2-C4-C5-C6 -67°; C4-C5-C6-C7 -180° | 9.19 |
| 3 | H11-O1-B2-O3 2°; O1-B2-O3-H12 0°; O1-B2-C4-C5 -156°; B2-C4-C5-C6 68°; C4-C5-C6-C7 -176° | 14.77 |
| 4 | H11-O1-B2-O3 -1°; O1-B2-O3-H12 1°; O1-B2-C4-C5 157°; B2-C4-C5-C6 -62°; C4-C5-C6-C7 -57° | 15.84 |
| 5 | H11-O1-B2-O3 2°; O1-B2-O3-H12 0°; O1-B2-C4-C5 -156°; B2-C4-C5-C6 69°; C4-C5-C6-C7 -178° | 20.25 |